**Conformers (calculated, isolated molecules, atoms numbered as in the SMILES, hydrogens last, ±0.4 kJ/mol)**

CC(=O)N[C@@H]1COOO1:

conformer: shape, ΔE (kJ/mol)
- 1: C1-C2-N4-C5 -175°; C2-N4-C5-C6 -68°, 0.0
- 2: C1-C2-N4-C5 -176°; C2-N4-C5-C6 -81°, 3.3
- 3: C1-C2-N4-C5 15°; C2-N4-C5-C6 -164°, 9.9
- 4: C1-C2-N4-C5 -15°; C2-N4-C5-C6 58°, 16.9

CC(=O)O[C@@H]1COOO1:

- 1: C1-C2-O4-C5 -177°; C2-O4-C5-C6 -169°, 0.0
- 2: C1-C2-O4-C5 -177°; C2-O4-C5-C6 -81°, 1.0
- 3: C1-C2-O4-C5 170°; C2-O4-C5-C6 47°, 18.5

CC(C)[C@@H]1COOO1:

- 1: C1-C2-C4-C5 174°, 0.0
- 2: C1-C2-C4-C5 -67°, 0.6
- 3: C1-C2-C4-C5 53°, 2.7
- 4: C1-C2-C4-C5 65°, 3.6
- 5: C1-C2-C4-C5 -64°, 4.1

COC(=O)[C@@H]1COOO1:

- 1: C1-O2-C3-O4 1°; O2-C3-C5-C6 133°, 0.0
- 2: C1-O2-C3-O4 -1°; O2-C3-C5-C6 -70°, 2.4
- 3: C1-O2-C3-O4 3°; O2-C3-C5-C6 165°, 4.0
- 4: C1-O2-C3-O4 0°; O2-C3-C5-C6 -76°, 7.6

CP(C)[C@@H]1COOO1:

- 1: C1-P2-C4-C5 168°, 0.0
- 2: C1-P2-C4-C5 175°, 1.0
- 3: C1-P2-C4-C5 -77°, 6.3
- 4: C1-P2-C4-C5 -173°, 7.4
- 5: C1-P2-C4-C5 -59°, 9.1

C[Si](C)(C)[C@@H]1COOO1:

- 1: C1-Si2-C5-C6 -65°, 0.0
- 2: C1-Si2-C5-C6 173°, 5.2